## Computed reaction thermochemistry (gas phase, 298.15 K, ±0.5 to 1.2 kcal/mol)

| reaction | reaction enthalpy (kcal/mol) | ΔG (kcal/mol) | log10 K |
| --- | --- | --- | --- |
| NCC1C=CCC=C1 + hydrogen bromide, Br → NCC1C=CCCC1Br | -15.7 | -4.5 | 3.3 |
| NCC1C=CCC=C1 + chlorine, ClCl → NCC1C=CC(Cl)C=C1 + hydrogen chloride, Cl | -30.6 | -29.9 | 21.9 |
| NCC1C=CCC=C1 + hydrogen, [H][H] → NCC1C=CCCC1 | -25.6 | -16.5 | 12.1 |
| NCC1C=CCC=C1 + water, O → NCC1C=CCCC1O | -11.3 | 0.9 | -0.6 |
| C=CCC(=O)NCC=O + hydrogen chloride, Cl → CC(Cl)CC(=O)NCC=O | -17.9 | -6.8 | 5.0 |
| C=CCC(=O)NCC=O + water, O → O=CCNC(=O)CCCO | -11.0 | 1.9 | -1.4 |
| C=CCC(=O)NCC=O + hydrogen, [H][H] → CCCC(=O)NCC=O | -30.6 | -21.7 | 15.9 |
| C=CCC(=O)NCC=O + hydrogen peroxide, OO → C=CCC(=O)NCC(=O)O + water, O | -87.2 | -84.8 | 62.2 |
| COC(=O)COC(=O)NCF + water, O → methanol, CO + O=C(O)COC(=O)NCF | 4.6 | 3.1 | -2.3 |
| COC(=O)COC(=O)NCF + water, O → COC(=O)CO + O=C(O)NCF | -0.1 | -2.0 | 1.4 |
| COC(=O)COC(=O)NCF + water, O → COC(=O)COC(=O)O + NCF | 3.7 | 2.5 | -1.8 |
| COC(=O)COC(=O)NCF + methane, C → CCOC(=O)NCF + methyl formate, COC=O | 4.8 | 2.3 | -1.7 |
| COCOC(=O)c1cccc(C(N)=O)c1 + water, O → COCO + NC(=O)c1cccc(C(=O)O)c1 | 1.2 | -0.5 | 0.4 |
| COCOC(=O)c1cccc(C(N)=O)c1 + chlorine, ClCl → COC(Cl)OC(=O)c1cccc(C(N)=O)c1 + hydrogen chloride, Cl | -30.7 | -30.0 | 22.0 |
| COCOC(=O)c1cccc(C(N)=O)c1 + methane, C → COCOC=O + Cc1cccc(C(N)=O)c1 | 10.6 | 7.1 | -5.2 |
| COCOC(=O)c1cccc(C(N)=O)c1 + chlorine, ClCl → COCOC(=O)c1ccc(Cl)c(C(N)=O)c1 + hydrogen chloride, Cl | -26.0 | -25.6 | 18.7 |
| Nc1nn[nH]c1OCC#Cc1ccc2c3c(nnc2c1)CC3 + methane, C → C#CCOc1[nH]nnc1N + Cc1ccc2c3c(nnc2c1)CC3 | 7.9 | 4.3 | -3.2 |
| Nc1nn[nH]c1OCC#Cc1ccc2c3c(nnc2c1)CC3 + nitric acid, O[N+](=O)[O-] → Nc1nn[nH]c1OCC#Cc1ccc2c3c(nnc2c1[N+](=O)[O-])CC3 + water, O | -24.2 | -22.6 | 16.5 |
| Nc1nn[nH]c1OCC#Cc1ccc2c3c(nnc2c1)CC3 + chlorine, ClCl → Nc1nn[nH]c1OCC#Cc1cc(Cl)c2c3c(nnc2c1)CC3 + hydrogen chloride, Cl | -28.6 | -27.9 | 20.4 |
| Nc1nn[nH]c1OCC#Cc1ccc2c3c(nnc2c1)CC3 + hydrogen, [H][H] → Nc1nn[nH]c1OCC=Cc1ccc2c3c(nnc2c1)CC3 | -42.7 | -33.4 | 24.5 |
| NCc1ccccc1Br + nitric acid, O[N+](=O)[O-] → NCc1c(Br)cccc1[N+](=O)[O-] + water, O | -26.7 | -25.0 | 18.4 |
| NCc1ccccc1Br + methane, C → methylamine, CN + Cc1ccccc1Br | 4.0 | 1.8 | -1.4 |
| NCc1ccccc1Br + nitric acid, O[N+](=O)[O-] → NCc1cc([N+](=O)[O-])ccc1Br + water, O | -29.6 | -28.2 | 20.7 |
| NCc1ccccc1Br + chlorine, ClCl → NC(Cl)c1ccccc1Br + hydrogen chloride, Cl | -31.8 | -31.1 | 22.8 |
| CC(=O)c1ccc(C#N)nc1 + water, O → CC(O)(O)c1ccc(C#N)nc1 | -4.4 | 7.5 | -5.5 |
| CC(=O)c1ccc(C#N)nc1 + chlorine, ClCl → N#Cc1ccc(C(=O)CCl)cn1 + hydrogen chloride, Cl | -23.3 | -22.6 | 16.6 |
| CC(=O)c1ccc(C#N)nc1 + nitric acid, O[N+](=O)[O-] → CC(=O)c1cnc(C#N)c([N+](=O)[O-])c1 + water, O | -20.3 | -18.9 | 13.8 |
| Nc1cc(CO)ccn1 + chlorine, ClCl → Nc1cc(CO)c(Cl)cn1 + hydrogen chloride, Cl | -29.1 | -28.5 | 20.9 |
| Nc1cc(CO)ccn1 + methane, C → methanol, CO + Cc1ccnc(N)c1 | 4.1 | 1.7 | -1.3 |
| Nc1cc(CO)ccn1 + chlorine, ClCl → Nc1cc(C(O)Cl)ccn1 + hydrogen chloride, Cl | -32.6 | -31.7 | 23.2 |
| Nc1cc(CO)ccn1 + nitric acid, O[N+](=O)[O-] → Nc1cc(CO)cc([N+](=O)[O-])n1 + water, O | -29.3 | -28.0 | 20.5 |
| O=Cc1cc2cccc([N+](=O)[O-])c2[nH]1 + methanol, CO → COC(O)c1cc2cccc([N+](=O)[O-])c2[nH]1 | -8.6 | 4.0 | -2.9 |
| O=Cc1cc2cccc([N+](=O)[O-])c2[nH]1 + chlorine, ClCl → O=Cc1[nH]c2c([N+](=O)[O-])cccc2c1Cl + hydrogen chloride, Cl | -26.3 | -25.9 | 19.0 |
| O=Cc1cc2cccc([N+](=O)[O-])c2[nH]1 + chlorine, ClCl → O=Cc1cc2c(Cl)ccc([N+](=O)[O-])c2[nH]1 + hydrogen chloride, Cl | -29.1 | -28.7 | 21.0 |
| O=Cc1cc2cccc([N+](=O)[O-])c2[nH]1 + methylamine, CN → CN=Cc1cc2cccc([N+](=O)[O-])c2[nH]1 + water, O | -7.0 | -5.7 | 4.2 |
| NCc1cccc2ccc(C3CC3)cc12 + chlorine, ClCl → NCc1cccc2ccc(C3CC3Cl)cc12 + hydrogen chloride, Cl | -28.5 | -27.9 | 20.4 |
| NCc1cccc2ccc(C3CC3)cc12 + hydrogen, [H][H] → CC(C)c1ccc2cccc(CN)c2c1 | -36.9 | -29.0 | 21.3 |
| NCc1cccc2ccc(C3CC3)cc12 + nitric acid, O[N+](=O)[O-] → NCc1cccc2cc([N+](=O)[O-])c(C3CC3)cc12 + water, O | -28.4 | -26.8 | 19.7 |
| NCc1cccc2ccc(C3CC3)cc12 + chlorine, ClCl → NCc1cccc2cc(Cl)c(C3CC3)cc12 + hydrogen chloride, Cl | -29.5 | -29.0 | 21.2 |
| C#COc1cnc(O)s1 + hydrogen, [H][H] → C=COc1cnc(O)s1 | -54.0 | -45.2 | 33.1 |
| C#COc1cnc(O)s1 + chlorine, ClCl → C#COc1sc(O)nc1Cl + hydrogen chloride, Cl | -25.9 | -25.5 | 18.7 |
| C#COc1cnc(O)s1 + nitric acid, O[N+](=O)[O-] → C#COc1sc(O)nc1[N+](=O)[O-] + water, O | -22.6 | -21.3 | 15.6 |
| O=CC1CCCC(C(=O)O)C1 → formylcyclohexane, O=CC1CCCCC1 + carbon dioxide, O=C=O | -5.6 | -16.5 | 12.1 |
| O=CC1CCCC(C(=O)O)C1 + methanol, CO → COC(=O)C1CCCC(C=O)C1 + water, O | -5.0 | -4.0 | 2.9 |
| O=CC1CCCC(C(=O)O)C1 + methylamine, CN → CNC(=O)C1CCCC(C=O)C1 + water, O | -6.4 | -6.2 | 4.6 |
| O=CC1CCCC(C(=O)O)C1 + methylamine, CN → CN=CC1CCCC(C(=O)O)C1 + water, O | -5.2 | -4.1 | 3.0 |